Conformers (computed, gas phase, atoms numbered as in the SMILES, hydrogens last, ±0.4 kJ/mol)

**CN(C)[C@H]1C[C@@H](C(=O)O)CCC1=O**

| conformer | shape | energy above the lowest (kJ/mol) |
| --- | --- | --- |
| 1 | C1-N2-C4-C5 -64°; C5-C6-C7-O8 17°; C6-C7-O9-H24 -178° | 0.00 |
| 2 | C1-N2-C4-C5 -65°; C5-C6-C7-O8 105°; C6-C7-O9-H24 178° | 0.05 |
| 3 | C1-N2-C4-C5 -54°; C5-C6-C7-O8 10°; C6-C7-O9-H24 -179° | 4.69 |
| 4 | C1-N2-C4-C5 172°; C5-C6-C7-O8 8°; C6-C7-O9-H24 -179° | 5.40 |
| 5 | C1-N2-C4-C5 73°; C5-C6-C7-O8 -112°; C6-C7-O9-H24 -179° | 7.10 |

**CN(C)[C@H]1C[C@H](C(F)(F)F)CCC1=O**

| conformer | shape | energy above the lowest (kJ/mol) |
| --- | --- | --- |
| 1 | C1-N2-C4-C5 -67°; C5-C6-C7-F8 175° | 0.00 |
| 2 | C1-N2-C4-C5 -178°; C5-C6-C7-F8 -67° | 0.80 |
| 3 | C1-N2-C4-C5 73°; C5-C6-C7-F8 175° | 4.29 |
| 4 | C1-N2-C4-C5 -69°; C5-C6-C7-F8 -179° | 5.07 |

**CN(C)[C@H]1C[C@H](CN)CCC1=O**

| conformer | shape | energy above the lowest (kJ/mol) |
| --- | --- | --- |
| 1 | C1-N2-C4-C5 57°; C5-C6-C7-N8 176°; C6-C7-N8-H25 -169° | 0.00 |
| 2 | C1-N2-C4-C5 58°; C5-C6-C7-N8 65°; C6-C7-N8-H25 56° | 0.11 |
| 3 | C1-N2-C4-C5 165°; C5-C6-C7-N8 -57°; C6-C7-N8-H25 -168° | 16.28 |
| 4 | C1-N2-C4-C5 -64°; C5-C6-C7-N8 174°; C6-C7-N8-H25 -70° | 17.92 |
| 5 | C1-N2-C4-C5 -60°; C5-C6-C7-N8 63°; C6-C7-N8-H25 -172° | 19.31 |